**Bond lengths and angles of Cc1ccc([C@@H]2CC[C@H](CN)C2)cc1, calculated (isolated molecules, atoms numbered as in the SMILES, hydrogens last)**

bond	length (Å)
C1-C2	1.503
C2:C3	1.396
C3:C4	1.388
C4:C5	1.397
C5-C6	1.504
C6-C7	1.533
C7-C8	1.528
C8-C9	1.549
C9-C10	1.525
C10-N11	1.465
C9-C12	1.543
C5:C13	1.392
C13:C14	1.392
C14:C2	1.392
C12-C6	1.537

angle	value (degrees)
C1-C2-C3	120.9
C1-C2-C14	121.2
C3-C2-C14	117.9
C2-C3-C4	121.2
C3-C4-C5	120.9
C4-C5-C6	121.0
C4-C5-C13	117.9
C6-C5-C13	121.1
C5-C6-C7	115.2
C5-C6-C12	114.4
C7-C6-C12	102.4
C6-C7-C8	102.9
C7-C8-C9	105.3
C8-C9-C10	113.0